**Conformers (computed, gas phase, atoms numbered as in the SMILES, hydrogens last, ±0.4 kJ/mol)**

CC(=O)NCC(=N)OCS(C)(=O)=O:

| conformer | shape | energy above the lowest (kJ/mol) |
| --- | --- | --- |
| 1 | C1-C2-N4-C5 170°; C2-N4-C5-C6 -74°; N4-C5-C6-N7 94°; C5-C6-O8-C9 160°; C6-O8-C9-S10 -78° | 0.00 |
| 2 | C1-C2-N4-C5 174°; C2-N4-C5-C6 -160°; N4-C5-C6-N7 -116°; C5-C6-O8-C9 -163°; C6-O8-C9-S10 76°; hydrogen bond N4-H···O12 2.15 Å | 5.78 |
| 3 | C1-C2-N4-C5 166°; C2-N4-C5-C6 -120°; N4-C5-C6-N7 -125°; C5-C6-O8-C9 -162°; C6-O8-C9-S10 75°; hydrogen bond N4-H···O12 2.26 Å | 6.92 |

CCO[C@H]1CCN[C@H](P(C)C)S1:

| conformer | shape | energy above the lowest (kJ/mol) |
| --- | --- | --- |
| 1 | C1-C2-O3-C4 178°; C2-O3-C4-C5 167°; N7-C8-P9-C10 179°; O3 on C4 axial; P9 on C8 equatorial | 0.00 |
| 2 | C1-C2-O3-C4 -177°; C2-O3-C4-C5 166°; N7-C8-P9-C10 164°; O3 on C4 equatorial; P9 on C8 axial | 1.20 |
| 3 | C1-C2-O3-C4 -84°; C2-O3-C4-C5 160°; N7-C8-P9-C10 163°; O3 on C4 equatorial; P9 on C8 axial | 5.53 |
| 4 | C1-C2-O3-C4 179°; C2-O3-C4-C5 166°; N7-C8-P9-C10 169° | 5.99 |
| 5 | C1-C2-O3-C4 -176°; C2-O3-C4-C5 103°; N7-C8-P9-C10 164°; O3 on C4 equatorial; P9 on C8 axial | 11.60 |

CN(C)[C@H]1C[C@H]1B(O)O:

| conformer | shape | energy above the lowest (kJ/mol) |
| --- | --- | --- |
| 1 | C1-N2-C4-C5 -159°; C5-C6-B7-O8 -127°; C6-B7-O8-H20 179°; C6-B7-O9-H21 8°; hydrogen bond O9-H···N2 1.90 Å | 0.00 |
| 2 | C1-N2-C4-C5 79°; C5-C6-B7-O8 53°; C6-B7-O8-H20 8°; C6-B7-O9-H21 1°; hydrogen bond O8-H···N2 1.91 Å | 10.03 |
| 3 | C1-N2-C4-C5 -158°; C5-C6-B7-O8 173°; C6-B7-O8-H20 -1°; C6-B7-O9-H21 178° | 28.69 |
| 4 | C1-N2-C4-C5 -159°; C5-C6-B7-O8 166°; C6-B7-O8-H20 178°; C6-B7-O9-H21 176° | 38.55 |

C=CCCC(=N)OC[C@H]1CO1:

| conformer | shape | energy above the lowest (kJ/mol) |
| --- | --- | --- |
| 1 | C1-C2-C3-C4 -116°; C2-C3-C4-C5 -58°; C3-C4-C5-N6 118°; C4-C5-O7-C8 176°; C5-O7-C8-C9 -87° | 0.00 |
| 2 | C1-C2-C3-C4 -131°; C2-C3-C4-C5 69°; C3-C4-C5-N6 -6°; C4-C5-O7-C8 -179°; C5-O7-C8-C9 178° | 0.06 |
| 3 | C1-C2-C3-C4 -118°; C2-C3-C4-C5 -177°; C3-C4-C5-N6 -113°; C4-C5-O7-C8 -178°; C5-O7-C8-C9 -79° | 0.10 |
| 4 | C1-C2-C3-C4 -117°; C2-C3-C4-C5 -178°; C3-C4-C5-N6 -113°; C4-C5-O7-C8 -178°; C5-O7-C8-C9 -85° | 1.62 |
| 5 | C1-C2-C3-C4 2°; C2-C3-C4-C5 66°; C3-C4-C5-N6 -135°; C4-C5-O7-C8 180°; C5-O7-C8-C9 -79° | 2.05 |